## Reaction enthalpies from bond strengths (computed, gas phase, 298.15 K, bond dissociation enthalpies in kcal/mol, ±0.5 kcal/mol)

CNC(=O)NCF + bromine (BrBr) -> O=C(NCF)NCBr + hydrogen bromide (Br): ΔH -11.9 kcal/mol
  broken: C-H in CNC(=O)NCF 94.6, Br-Br in bromine (BrBr) 46.0
  formed: C-Br in O=C(NCF)NCBr 65.3, H-Br in hydrogen bromide (Br) 87.2